# Bond dissociation enthalpies, computed (isolated molecules, 298.15 K, from a machine-learned potential, ±2 kJ/mol)

## COC(=O)c1ccsc1

| bond | radicals formed | bond dissociation enthalpy (kJ/mol) |
| --- | --- | --- |
| C-O | methyl radical, [CH3] + [O]C(=O)c1ccsc1 | 368.7 |
| C-O | methoxy radical, C[O] + O=[C]c1ccsc1 | 420.6 |
| C-C | CO[C]=O + [c]1ccsc1 | 463.3 |
| C-H | [CH2]OC(=O)c1ccsc1 + hydrogen atom, [H] | 414.9 |
| C-H | COC(=O)c1[c]csc1 + hydrogen atom, [H] | 488.7 |
| C-H | COC(=O)c1c[c]sc1 + hydrogen atom, [H] | 494.1 |
| C-H | COC(=O)c1[c]scc1 + hydrogen atom, [H] | 497.6 |

## CC(C)CC[N+](C)(C)[O-]

| bond | radicals formed | bond dissociation enthalpy (kJ/mol) |
| --- | --- | --- |
| C-C | methyl radical, [CH3] + C[CH]CC[N+](C)(C)[O-] | 368.4 |
| C-C | isopropyl radical, C[CH]C + [CH2]C[N+](C)(C)[O-] | 365.2 |
| C-C | [CH2]C(C)C + [CH2][N+](C)(C)[O-] | 377.6 |
| C-H | [CH2]C(C)CC[N+](C)(C)[O-] + hydrogen atom, [H] | 425.9 |
| C-H | C[C](C)CC[N+](C)(C)[O-] + hydrogen atom, [H] | 405.6 |
| C-H | CC(C)[CH]C[N+](C)(C)[O-] + hydrogen atom, [H] | 410.9 |
| C-H | CC(C)C[CH][N+](C)(C)[O-] + hydrogen atom, [H] | 417.0 |
| C-H | [CH2][N+](C)([O-])CCC(C)C + hydrogen atom, [H] | 425.4 |

## CC=CCC(=O)N=[N+]=[N-]

| bond | radicals formed | bond dissociation enthalpy (kJ/mol) |
| --- | --- | --- |
| C-C | methyl radical, [CH3] + [CH]=CCC(=O)N=[N+]=[N-] | 427.1 |
| C-C | [CH]=CC + [CH2]C(=O)N=[N+]=[N-] | 402.2 |
| C-C | [CH2]C=CC + [N-]=[N+]=N[C]=O | 313.8 |
| C-N | CC=CC[C]=O + [N]=[N+]=[N-] | 326.8 |
| C-H | [CH2]C=CCC(=O)N=[N+]=[N-] + hydrogen atom, [H] | 367.3 |
| C-H | C[C]=CCC(=O)N=[N+]=[N-] + hydrogen atom, [H] | 455.6 |
| C-H | CC=[C]CC(=O)N=[N+]=[N-] + hydrogen atom, [H] | 461.0 |
| C-H | CC=C[CH]C(=O)N=[N+]=[N-] + hydrogen atom, [H] | 332.8 |

## 2-aminofuran, Nc1ccco1

| bond | radicals formed | bond dissociation enthalpy (kJ/mol) |
| --- | --- | --- |
| C-N | amino radical, [NH2] + [c]1ccco1 | 464.3 |
| N-H | [NH]c1ccco1 + hydrogen atom, [H] | 329.3 |
| C-H | Nc1[c]cco1 + hydrogen atom, [H] | 504.6 |
| C-H | Nc1c[c]co1 + hydrogen atom, [H] | 499.9 |
| C-H | Nc1cc[c]o1 + hydrogen atom, [H] | 504.4 |

## COC(N)C(=O)NCO

| bond | radicals formed | bond dissociation enthalpy (kJ/mol) |
| --- | --- | --- |
| C-O | methyl radical, [CH3] + NC([O])C(=O)NCO | 348.7 |
| C-O | methoxy radical, C[O] + N[CH]C(=O)NCO | 317.6 |
| C-N | CO[CH]C(=O)NCO + amino radical, [NH2] | 335.5 |
| C-C | CO[CH]N + O=[C]NCO | 355.2 |
| C-N | COC(N)[C]=O + [NH]CO | 418.6 |
| C-N | COC(N)C([NH])=O + [CH2]O | 421.4 |
| C-O | [CH2]NC(=O)C(N)OC + hydroxyl radical, [OH] | 385.6 |
| C-H | [CH2]OC(N)C(=O)NCO + hydrogen atom, [H] | 408.5 |
| C-H | CO[C](N)C(=O)NCO + hydrogen atom, [H] | 350.6 |
| N-H | COC([NH])C(=O)NCO + hydrogen atom, [H] | 421.2 |
| N-H | COC(N)C(=O)[N]CO + hydrogen atom, [H] | 466.5 |
| C-H | COC(N)C(=O)N[CH]O + hydrogen atom, [H] | 390.2 |
| O-H | COC(N)C(=O)NC[O] + hydrogen atom, [H] | 450.1 |

## NC1C2C=CC=CC12

| bond | radicals formed | bond dissociation enthalpy (kJ/mol) |
| --- | --- | --- |
| C-N | amino radical, [NH2] + [CH]1C2C=CC=CC12 | 402.2 |
| N-H | [NH]C1C2C=CC=CC12 + hydrogen atom, [H] | 392.0 |
| C-H | N[C]1C2C=CC=CC12 + hydrogen atom, [H] | 413.5 |
| C-H | NC1[C]2C=CC=CC21 + hydrogen atom, [H] | 426.5 |
| C-H | NC1C2[C]=CC=CC12 + hydrogen atom, [H] | 458.8 |
| C-H | NC1C2C=[C]C=CC12 + hydrogen atom, [H] | 467.7 |

## CS(=O)CCC(N)=O

| bond | radicals formed | bond dissociation enthalpy (kJ/mol) |
| --- | --- | --- |
| C-S | methyl radical, [CH3] + NC(=O)CC[S]=O | 232.0 |
| C-S | C[S]=O + [CH2]CC(N)=O | 235.3 |
| C-C | [CH2]S(C)=O + [CH2]C(N)=O | 370.0 |
| C-C | [CH2]CS(C)=O + N[C]=O | 366.9 |
| C-N | CS(=O)CC[C]=O + amino radical, [NH2] | 422.1 |
| C-H | [CH2]S(=O)CCC(N)=O + hydrogen atom, [H] | 420.9 |
| C-H | CS(=O)[CH]CC(N)=O + hydrogen atom, [H] | 401.8 |
| C-H | CS(=O)C[CH]C(N)=O + hydrogen atom, [H] | 391.0 |
| N-H | CS(=O)CCC([NH])=O + hydrogen atom, [H] | 476.6 |